Conformers (calculated, gas phase, atoms numbered as in the SMILES, hydrogens last, machine-learned potential, ±0.1 kcal/mol)

COc1ccc(CCCF)cc1:

conformer	shape	energy above the lowest (kcal/mol)
1	C1-O2-C3-C4 0°; C5-C6-C7-C8 -100°; C6-C7-C8-C9 61°; C7-C8-C9-F10 60°	0.00
2	C1-O2-C3-C4 -180°; C5-C6-C7-C8 98°; C6-C7-C8-C9 -61°; C7-C8-C9-F10 -60°	0.14
3	C1-O2-C3-C4 0°; C5-C6-C7-C8 87°; C6-C7-C8-C9 180°; C7-C8-C9-F10 62°	0.71
4	C1-O2-C3-C4 -179°; C5-C6-C7-C8 -68°; C6-C7-C8-C9 -62°; C7-C8-C9-F10 -178°	1.03
5	C1-O2-C3-C4 179°; C5-C6-C7-C8 72°; C6-C7-C8-C9 74°; C7-C8-C9-F10 -68°	2.82

C=C(C)[SiH2]CCO:

conformer	shape	energy above the lowest (kcal/mol)
1	C1-C2-Si4-C5 -113°; C2-Si4-C5-C6 55°; Si4-C5-C6-O7 -69°; C5-C6-O7-H19 68°	0.00
2	C1-C2-Si4-C5 121°; C2-Si4-C5-C6 -58°; Si4-C5-C6-O7 178°; C5-C6-O7-H19 180°	0.62
3	C1-C2-Si4-C5 119°; C2-Si4-C5-C6 177°; Si4-C5-C6-O7 -176°; C5-C6-O7-H19 -59°	1.03
4	C1-C2-Si4-C5 -120°; C2-Si4-C5-C6 -177°; Si4-C5-C6-O7 179°; C5-C6-O7-H19 -180°	1.04
5	C1-C2-Si4-C5 131°; C2-Si4-C5-C6 -61°; Si4-C5-C6-O7 67°; C5-C6-O7-H19 -177°	1.14

C#CC[C@H](N)CO:

conformer	shape	energy above the lowest (kcal/mol)
1	C2-C3-C4-N5 -61°; C3-C4-N5-H12 48°; C3-C4-C6-O7 63°; C4-C6-O7-H16 43°; hydrogen bond O7-H···N5 2.23 Å	0.00
2	C2-C3-C4-N5 56°; C3-C4-N5-H12 -47°; C3-C4-C6-O7 -178°; C4-C6-O7-H16 -42°; hydrogen bond O7-H···N5 2.21 Å	0.28
3	C2-C3-C4-N5 -175°; C3-C4-N5-H12 70°; C3-C4-C6-O7 -179°; C4-C6-O7-H16 -41°; hydrogen bond O7-H···N5 2.23 Å	1.12
4	C2-C3-C4-N5 -57°; C3-C4-N5-H12 -47°; C3-C4-C6-O7 70°; C4-C6-O7-H16 78°	1.81
5	C2-C3-C4-N5 -175°; C3-C4-N5-H12 71°; C3-C4-C6-O7 -178°; C4-C6-O7-H16 -177°	2.09

Nc1ccc(CCS)cc1:

conformer	shape	energy above the lowest (kcal/mol)
1	H11-N1-C2-C3 -27°; C4-C5-C6-C7 -74°; C5-C6-C7-S8 -66°; C6-C7-S8-H19 59°	0.00
2	H11-N1-C2-C3 -156°; C4-C5-C6-C7 -90°; C5-C6-C7-S8 -178°; C6-C7-S8-H19 -63°	0.65
3	H11-N1-C2-C3 -156°; C4-C5-C6-C7 -89°; C5-C6-C7-S8 180°; C6-C7-S8-H19 -179°	1.25
4	H11-N1-C2-C3 27°; C4-C5-C6-C7 -101°; C5-C6-C7-S8 65°; C6-C7-S8-H19 68°	1.43
5	H11-N1-C2-C3 28°; C4-C5-C6-C7 75°; C5-C6-C7-S8 60°; C6-C7-S8-H19 162°	1.86